Effects of one substituent (calculated, gas phase, 298.15 K, ±0.5 kcal/mol)

Bond dissociation enthalpy

substituent: molecule, product, bond dissociation enthalpy (kcal/mol)
methylthio: CSCOCOC(F)(F)F, CSC[O] + [CH2]OC(F)(F)F, 89.5
4-(trifluoromethyl)phenyl: FC(F)(F)OCOCc1ccc(C(F)(F)F)cc1, [CH2]OC(F)(F)F + [O]Cc1ccc(C(F)(F)F)cc1, 90.2
H: COCOC(F)(F)F, C[O] + [CH2]OC(F)(F)F, 90.6
cyclopropyl: FC(F)(F)OCOCC1CC1, [CH2]OC(F)(F)F + [O]CC1CC1, 90.7
methyl: CCOCOC(F)(F)F, CC[O] + [CH2]OC(F)(F)F, 90.9
4-methylphenyl: Cc1ccc(COCOC(F)(F)F)cc1, Cc1ccc(C[O])cc1 + [CH2]OC(F)(F)F, 91.4
2-hydroxyethyl: OCCCOCOC(F)(F)F, [O]CCCO + [CH2]OC(F)(F)F, 91.4

substituent: molecule, product, bond dissociation enthalpy (kcal/mol)
acetyl: CC(=O)c1ccc(C(=O)O)nc1, CC(=O)c1[c]cc(C(=O)O)nc1 + [H], 112.1
methyl: Cc1ccc(C(=O)O)nc1, Cc1[c]cc(C(=O)O)nc1 + [H], 112.4
ethyl: CCc1ccc(C(=O)O)nc1, CCc1[c]cc(C(=O)O)nc1 + [H], 112.5
phenyl: O=C(O)c1ccc(-c2ccccc2)cn1, O=C(O)c1c[c]c(-c2ccccc2)cn1 + [H], 112.7
benzyl: O=C(O)c1ccc(Cc2ccccc2)cn1, O=C(O)c1c[c]c(Cc2ccccc2)cn1 + [H], 113.0
bromo: O=C(O)c1ccc(Br)cn1, O=C(O)c1c[c]c(Br)cn1 + [H], 114.1
carboxy: O=C(O)c1ccc(C(=O)O)nc1, O=C(O)c1[c]cc(C(=O)O)nc1 + [H], 114.1
fluoro: O=C(O)c1ccc(F)cn1, O=C(O)c1c[c]c(F)cn1 + [H], 115.4

Deprotonation enthalpy

substituent: molecule, product, deprotonation enthalpy (kcal/mol)
carbamoyl: NC(=O)c1cccc(S(=O)(=O)NC[N+](=O)[O-])c1, NC(=O)c1cccc(S(=O)(=O)N[CH-][N+](=O)[O-])c1, 325.8
acetamido: CC(=O)Nc1cccc(S(=O)(=O)NC[N+](=O)[O-])c1, CC(=O)Nc1cccc(S(=O)(=O)N[CH-][N+](=O)[O-])c1, 329.2
nitro: O=[N+]([O-])CNS(=O)(=O)c1cccc([N+](=O)[O-])c1, O=[N+]([O-])[CH-]NS(=O)(=O)c1cccc([N+](=O)[O-])c1, 331.0
aminomethyl: NCc1cccc(S(=O)(=O)NC[N+](=O)[O-])c1, NCc1cccc(S(=O)(=O)N[CH-][N+](=O)[O-])c1, 332.9
formyl: O=Cc1cccc(S(=O)(=O)NC[N+](=O)[O-])c1, O=Cc1cccc(S(=O)(=O)N[CH-][N+](=O)[O-])c1, 333.4
bromo: O=[N+]([O-])CNS(=O)(=O)c1cccc(Br)c1, O=[N+]([O-])[CH-]NS(=O)(=O)c1cccc(Br)c1, 335.5
methoxycarbonyl: COC(=O)c1cccc(S(=O)(=O)NC[N+](=O)[O-])c1, COC(=O)c1cccc(S(=O)(=O)N[CH-][N+](=O)[O-])c1, 336.2
methyl: Cc1cccc(S(=O)(=O)NC[N+](=O)[O-])c1, Cc1cccc(S(=O)(=O)N[CH-][N+](=O)[O-])c1, 338.5